## Conformers (computed, gas phase, atoms numbered as in the SMILES, hydrogens last, from a machine-learned potential, ±0.4 kJ/mol)

### C1COCSC1

conformer	shape	relative energy (kJ/mol)
1	differs in other angles	0.0
2	differs in other angles	20.8
3	differs in other angles	20.9

### NC[C@H](O)[C@H](O)Cc1ccco1

conformer	shape	relative energy (kJ/mol)
1	H13-N1-C2-C3 84°; N1-C2-C3-O4 54°; C2-C3-O4-H18 -37°; C2-C3-C5-O6 -52°; C3-C5-O6-H20 -165°; hydrogen bond O4-H···N1 2.17 Å	0.0
2	H13-N1-C2-C3 -79°; N1-C2-C3-O4 -53°; C2-C3-O4-H18 36°; C2-C3-C5-O6 -60°; C3-C5-O6-H20 -85°; hydrogen bond O4-H···N1 2.13 Å	0.8
3	H13-N1-C2-C3 162°; N1-C2-C3-O4 -52°; C2-C3-O4-H18 35°; C2-C3-C5-O6 -60°; C3-C5-O6-H20 -168°; hydrogen bond O4-H···N1 2.13 Å	1.3
4	H13-N1-C2-C3 -62°; N1-C2-C3-O4 -63°; C2-C3-O4-H18 -175°; C2-C3-C5-O6 180°; C3-C5-O6-H20 -165°	7.6
5	H13-N1-C2-C3 175°; N1-C2-C3-O4 -67°; C2-C3-O4-H18 -178°; C2-C3-C5-O6 180°; C3-C5-O6-H20 -166°	8.1

### COC(=O)[C@H]1CO[C@@H](Br)C1

conformer	shape	relative energy (kJ/mol)
1	C1-O2-C3-O4 -3°; O2-C3-C5-C6 -159°	0.0
2	C1-O2-C3-O4 2°; O2-C3-C5-C6 39°	1.1
3	C1-O2-C3-O4 2°; O2-C3-C5-C6 34°	1.3

### O=S(=O)(O)OCB(O)O

conformer	shape	relative energy (kJ/mol)
1	O1-S2-O4-H10 -29°; O1-S2-O5-C6 178°; S2-O5-C6-B7 88°; O5-C6-B7-O8 145°; C6-B7-O8-H13 176°; hydrogen bond O9-H···O3 1.90 Å	0.0
2	O1-S2-O4-H10 116°; O1-S2-O5-C6 178°; S2-O5-C6-B7 87°; O5-C6-B7-O8 -34°; C6-B7-O8-H13 -7°; hydrogen bond O8-H···O3 1.91 Å	5.1
3	O1-S2-O4-H10 163°; O1-S2-O5-C6 -52°; S2-O5-C6-B7 -98°; O5-C6-B7-O8 -169°; C6-B7-O8-H13 -178°; hydrogen bond O4-H···O9 2.13 Å	19.7
4	O1-S2-O4-H10 28°; O1-S2-O5-C6 176°; S2-O5-C6-B7 -178°; O5-C6-B7-O8 -2°; C6-B7-O8-H13 179°	23.0
5	O1-S2-O4-H10 29°; O1-S2-O5-C6 67°; S2-O5-C6-B7 -178°; O5-C6-B7-O8 3°; C6-B7-O8-H13 -180°	27.8

### OCCc1ncnc2c(CC(F)F)nsc12

conformer	shape	relative energy (kJ/mol)
1	H17-O1-C2-C3 66°; O1-C2-C3-C4 -66°; C2-C3-C4-N5 14°; C8-C9-C10-C11 -61°; C9-C10-C11-F12 -177°; hydrogen bond O1-H···N5 2.13 Å	0.0
2	H17-O1-C2-C3 -63°; O1-C2-C3-C4 67°; C2-C3-C4-N5 -17°; C8-C9-C10-C11 -92°; C9-C10-C11-F12 -63°; hydrogen bond O1-H···N5 2.12 Å	5.8
3	H17-O1-C2-C3 175°; O1-C2-C3-C4 -65°; C2-C3-C4-N5 -87°; C8-C9-C10-C11 -65°; C9-C10-C11-F12 -180°	7.4
4	H17-O1-C2-C3 172°; O1-C2-C3-C4 -66°; C2-C3-C4-N5 -86°; C8-C9-C10-C11 117°; C9-C10-C11-F12 178°	8.5
5	H17-O1-C2-C3 180°; O1-C2-C3-C4 178°; C2-C3-C4-N5 5°; C8-C9-C10-C11 -62°; C9-C10-C11-F12 -178°	11.3

### NS(=O)(=O)[C@H]1COCN[C@H]1[C@H](O)c1cnncn1

conformer	shape	relative energy (kJ/mol)
1	H19-N1-S2-O3 -176°; N1-S2-C5-C6 134°; N9-C10-C11-O12 -52°; C10-C11-O12-H29 37°; C10-C11-C13-C14 90°; S2 on C5 axial; C11 on C10 equatorial; hydrogen bond N1-H···N18 2.14 Å; hydrogen bond N9-H···O4 2.18 Å; hydrogen bond O12-H···N9 2.09 Å	0.0
2	H19-N1-S2-O3 -162°; N1-S2-C5-C6 -73°; N9-C10-C11-O12 -56°; C10-C11-O12-H29 38°; C10-C11-C13-C14 -164°; S2 on C5 axial; C11 on C10 equatorial; hydrogen bond O12-H···N9 2.17 Å	0.2
3	H19-N1-S2-O3 110°; N1-S2-C5-C6 166°; N9-C10-C11-O12 54°; C10-C11-O12-H29 -107°; C10-C11-C13-C14 -67°; S2 on C5 axial; C11 on C10 equatorial; hydrogen bond N1-H···O12 2.09 Å; hydrogen bond N9-H···O3 2.28 Å; hydrogen bond O12-H···N18 1.98 Å	0.9
4	H19-N1-S2-O3 -111°; N1-S2-C5-C6 159°; N9-C10-C11-O12 -53°; C10-C11-O12-H29 37°; C10-C11-C13-C14 -175°; S2 on C5 axial; C11 on C10 equatorial; hydrogen bond N9-H···O4 2.20 Å; hydrogen bond O12-H···N9 2.12 Å	1.5
5	H19-N1-S2-O3 -139°; N1-S2-C5-C6 156°; N9-C10-C11-O12 172°; C10-C11-O12-H29 -72°; C10-C11-C13-C14 -78°; S2 on C5 axial; C11 on C10 equatorial; hydrogen bond N1-H···N18 2.05 Å; hydrogen bond N9-H···O4 2.23 Å	6.7